Calculated reaction enthalpies from bond strengths (gas phase, 298.15 K, bond dissociation enthalpies in kcal/mol, from a machine-learned potential, ±0.6 kcal/mol):

C[N+]([O-])=Cc1ccc(N)cc1 + Cl (hydrogen chloride) -> C[N+]([O-])=Cc1ccc(N)c(Cl)c1 + [H][H] (hydrogen)
Broken: C-H in C[N+]([O-])=Cc1ccc(N)cc1 113.1, Cl-H in Cl (hydrogen chloride) 103.0
Formed: C-Cl in C[N+]([O-])=Cc1ccc(N)c(Cl)c1 98.4, H-H in [H][H] (hydrogen) 104.1
ΔH = 216.1 - 202.5 = 13.6 kcal/mol

OB(O)c1ccc(S)cc1 + N (ammonia) -> NS + OB(O)c1ccccc1 (dihydroxyborylbenzene)
Broken: S-C in OB(O)c1ccc(S)cc1 88.0, N-H in N (ammonia) 107.2
Formed: S-N in NS 66.6, C-H in OB(O)c1ccccc1 (dihydroxyborylbenzene) 112.5
ΔH = 195.2 - 179.1 = 16.1 kcal/mol

CC(=O)Nc1ccc(-c2ccccc2)nn1 + Cl (hydrogen chloride) -> CC(=O)Nc1ccc(-c2cccc(Cl)c2)nn1 + [H][H] (hydrogen)
Broken: C-H in CC(=O)Nc1ccc(-c2ccccc2)nn1 112.6, Cl-H in Cl (hydrogen chloride) 103.0
Formed: C-Cl in CC(=O)Nc1ccc(-c2cccc(Cl)c2)nn1 96.8, H-H in [H][H] (hydrogen) 104.1
ΔH = 215.6 - 200.9 = 14.7 kcal/mol

N#Cc1cccc(OCc2ccccc2)c1 + CCl (chloromethane) -> COc1cccc(C#N)c1 + ClCc1ccccc1 (chloromethylbenzene)
Broken: O-C in N#Cc1cccc(OCc2ccccc2)c1 57.3, C-Cl in CCl (chloromethane) 83.6
Formed: O-C in COc1cccc(C#N)c1 68.0, C-Cl in ClCc1ccccc1 (chloromethylbenzene) 71.6
ΔH = 140.9 - 139.6 = 1.3 kcal/mol